Calculated positions (Å) and forces (eV/Å, ±0.009), distorted molecules. Atoms in the order of the SMILES, hydrogens last

# C#CCC(=N)OC[N+](=O)[O-]

Energy above the relaxed shape: 2.164 eV

| atom | x (Å) | y (Å) | z (Å) | Fx (eV/Å) | Fy (eV/Å) | Fz (eV/Å) |
| --- | --- | --- | --- | --- | --- | --- |
| C1 | -3.259 | -0.233 | 1.659 | 0.069 | -0.047 | 0.073 |
| C2 | -2.060 | -0.314 | 1.612 | 0.161 | 0.225 | -0.439 |
| C3 | -0.608 | -0.389 | 1.511 | -0.646 | -2.184 | 4.481 |
| C4 | 0.040 | 0.133 | 0.439 | -6.668 | 6.188 | -12.243 |
| N5 | -0.701 | 0.726 | -0.733 | 3.385 | -2.438 | 4.698 |
| O6 | 1.283 | 0.188 | 0.266 | 4.555 | -0.989 | 1.829 |
| C7 | 1.906 | 0.597 | -0.897 | -0.389 | 0.164 | -0.505 |
| N8 | 1.852 | -0.484 | -1.956 | -0.176 | -0.118 | 0.056 |
| O9 | 2.356 | -0.170 | -3.019 | 0.004 | 0.068 | 0.088 |
| O10 | 1.345 | -1.552 | -1.679 | 0.080 | 0.074 | 0.045 |
| H11 | -4.318 | -0.173 | 1.717 | 0.010 | -0.006 | 0.010 |
| H12 | -0.275 | -1.428 | 1.530 | -0.127 | -0.369 | 0.544 |
| H13 | -0.137 | 0.106 | 2.361 | -0.147 | -0.282 | 0.685 |
| H14 | -1.704 | 0.681 | -0.573 | 0.032 | -0.201 | 0.451 |
| H15 | 2.959 | 0.746 | -0.687 | -0.048 | -0.064 | 0.126 |
| H16 | 1.443 | 1.465 | -1.354 | -0.097 | -0.022 | 0.101 |

Bond to hydrogen, length, relaxed length, force on H away from its neighbour:
C1–H11 1.062 1.062 -0.010
C3–H12 1.091 1.091 0.322
C3–H13 1.091 1.091 0.342
N5–H14 1.017 1.017 0.048
C7–H15 1.084 1.084 -0.031
C7–H16 1.085 1.085 -0.019

# CO[C@@H](O)/C=C\C(=O)c1ccccc1

Energy above the relaxed shape: 6.155 eV

| atom | x (Å) | y (Å) | z (Å) | Fx (eV/Å) | Fy (eV/Å) | Fz (eV/Å) |
| --- | --- | --- | --- | --- | --- | --- |
| C1 | 3.322 | -3.310 | 1.582 | -3.126 | 2.124 | 3.464 |
| O2 | 2.177 | -2.304 | 2.163 | 3.031 | -4.153 | -0.415 |
| C3 | 1.343 | -2.089 | 1.089 | -2.461 | 2.168 | 3.978 |
| O4 | 0.689 | -3.114 | 0.559 | -2.755 | -1.763 | -4.170 |
| C5 | 0.299 | -1.228 | 1.785 | -3.956 | 5.879 | 0.534 |
| C6 | -0.626 | -0.193 | 1.251 | 5.877 | -8.043 | -3.260 |
| C7 | -0.640 | -0.189 | -0.305 | -1.763 | 6.752 | 8.236 |
| O8 | -0.378 | -0.955 | -1.098 | 2.348 | -7.474 | -4.933 |
| C9 | -0.988 | 1.119 | -0.703 | -4.189 | 6.405 | -6.186 |
| C10 | -1.222 | 2.383 | -0.039 | 2.118 | -3.620 | 0.920 |
| C11 | -1.616 | 3.525 | -0.618 | -1.690 | 2.333 | -4.435 |
| C12 | -1.965 | 3.662 | -2.151 | 3.259 | -9.665 | 9.693 |
| C13 | -1.833 | 2.430 | -2.740 | -1.831 | 3.867 | -3.744 |
| C14 | -1.465 | 1.303 | -2.170 | 3.544 | -5.023 | 4.700 |
| H15 | 2.871 | -4.132 | 1.198 | -1.679 | -2.125 | -1.333 |
| H16 | 3.976 | -3.645 | 2.323 | 0.757 | 0.178 | 1.601 |
| H17 | 3.766 | -2.732 | 0.907 | 2.004 | 2.089 | -2.852 |
| H18 | 1.899 | -1.579 | 0.431 | 1.716 | 2.150 | -3.100 |
| H19 | 0.116 | -2.688 | -0.279 | 2.193 | -1.401 | 3.076 |
| H20 | 0.233 | -1.105 | 2.893 | 0.843 | -0.987 | -0.796 |
| H21 | -1.170 | 0.471 | 1.771 | -1.789 | 1.821 | 1.919 |
| H22 | -0.794 | 2.370 | 0.942 | -0.387 | 0.644 | 0.864 |
| H23 | -1.735 | 4.423 | -0.030 | 0.215 | 0.029 | 0.124 |
| H24 | -2.104 | 4.545 | -2.373 | -1.802 | 8.246 | -3.347 |
| H25 | -2.110 | 2.523 | -3.794 | 0.356 | -0.998 | -0.073 |
| H26 | -1.196 | 0.375 | -2.688 | -0.836 | 0.566 | -0.466 |

Bond to hydrogen, length, relaxed length, force on H away from its neighbour:
C1–H15 1.013 1.088 2.977
C1–H16 1.044 1.086 1.554
C1–H17 0.993 1.094 4.049
C3–H18 1.001 1.098 4.086
O4–H19 1.101 0.966 -4.025
C5–H20 1.117 1.083 -0.948
C6–H21 1.004 1.081 3.169
C10–H22 1.070 1.080 0.629
C11–H23 1.080 1.080 0.068
C12–H24 0.921 1.080 8.984
C13–H25 1.094 1.082 -0.105
C14–H26 1.096 1.081 -0.464